Conformers, calculated (gas phase, atoms numbered as in the SMILES, hydrogens last, machine-learned potential, ±0.1 kcal/mol)

CC(=O)/C=C/[C@@H](O)C(F)F

conformer: shape | energy above the lowest (kcal/mol)
1: C1-C2-C4-C5 177°; C4-C5-C6-O7 -1°; C5-C6-O7-H17 -179°; C5-C6-C8-F9 63° | 0.00
2: C1-C2-C4-C5 -1°; C4-C5-C6-O7 -1°; C5-C6-O7-H17 -176°; C5-C6-C8-F9 61° | 0.01
3: C1-C2-C4-C5 0°; C4-C5-C6-O7 9°; C5-C6-O7-H17 58°; C5-C6-C8-F9 -61° | 0.44
4: C1-C2-C4-C5 2°; C4-C5-C6-O7 134°; C5-C6-O7-H17 171°; C5-C6-C8-F9 -57° | 1.42
5: C1-C2-C4-C5 -1°; C4-C5-C6-O7 117°; C5-C6-O7-H17 60°; C5-C6-C8-F9 -60° | 1.56

CC(=O)/C=C\[C@@H](O)C(F)F

1: C1-C2-C4-C5 162°; C4-C5-C6-O7 70°; C5-C6-O7-H17 -71°; C5-C6-C8-F9 -54°; hydrogen bond O7-H···O3 1.93 Å | 0.00
2: C1-C2-C4-C5 162°; C4-C5-C6-O7 70°; C5-C6-O7-H17 -72°; C5-C6-C8-F9 169°; hydrogen bond O7-H···O3 1.93 Å | 0.71
3: C1-C2-C4-C5 -164°; C4-C5-C6-O7 157°; C5-C6-O7-H17 172°; C5-C6-C8-F9 -56° | 0.76
4: C1-C2-C4-C5 -171°; C4-C5-C6-O7 -36°; C5-C6-O7-H17 46°; C5-C6-C8-F9 58°; hydrogen bond O7-H···O3 1.72 Å | 0.96
5: C1-C2-C4-C5 179°; C4-C5-C6-O7 -43°; C5-C6-O7-H17 58°; C5-C6-C8-F9 169°; hydrogen bond O7-H···O3 1.79 Å | 1.44

CC(=O)/C=C/[C@@H](O)C(N)=O

1: C1-C2-C4-C5 5°; C4-C5-C6-O7 131°; C5-C6-O7-H17 129°; C5-C6-C8-N9 53°; C6-C8-N9-H18 -179°; hydrogen bond O7-H···O10 1.95 Å | 0.00
2: C1-C2-C4-C5 -180°; C4-C5-C6-O7 -6°; C5-C6-O7-H17 123°; C5-C6-C8-N9 59°; C6-C8-N9-H18 -8°; hydrogen bond O7-H···O10 1.94 Å | 0.41
3: C1-C2-C4-C5 172°; C4-C5-C6-O7 127°; C5-C6-O7-H17 130°; C5-C6-C8-N9 52°; C6-C8-N9-H18 -15°; hydrogen bond O7-H···O10 1.96 Å | 0.96
4: C1-C2-C4-C5 0°; C4-C5-C6-O7 -4°; C5-C6-O7-H17 111°; C5-C6-C8-N9 67°; C6-C8-N9-H18 12°; hydrogen bond O7-H···O10 1.98 Å | 1.52
5: C1-C2-C4-C5 -3°; C4-C5-C6-O7 115°; C5-C6-O7-H17 -59°; C5-C6-C8-N9 -131°; C6-C8-N9-H18 4° | 2.23

CC(=O)/C=C/[C@@H](O)[C@H]1CO1

1: C1-C2-C4-C5 179°; C4-C5-C6-O7 -2°; C5-C6-O7-H17 83°; C5-C6-C8-C9 -158°; hydrogen bond O7-H···O10 2.15 Å | 0.00
2: C1-C2-C4-C5 -177°; C4-C5-C6-O7 -1°; C5-C6-O7-H17 176°; C5-C6-C8-C9 101° | 0.13
3: C1-C2-C4-C5 0°; C4-C5-C6-O7 1°; C5-C6-O7-H17 78°; C5-C6-C8-C9 -156°; hydrogen bond O7-H···O10 2.21 Å | 0.21
4: C1-C2-C4-C5 -2°; C4-C5-C6-O7 -5°; C5-C6-O7-H17 177°; C5-C6-C8-C9 99° | 0.63
5: C1-C2-C4-C5 0°; C4-C5-C6-O7 119°; C5-C6-O7-H17 -48°; C5-C6-C8-C9 -129° | 1.89

CC(=O)/C=C\[C@@H](O)[C@@H]1CO1

1: C1-C2-C4-C5 -164°; C4-C5-C6-O7 157°; C5-C6-O7-H17 162°; C5-C6-C8-C9 -84°; hydrogen bond O7-H···O10 2.16 Å | 0.00
2: C1-C2-C4-C5 163°; C4-C5-C6-O7 68°; C5-C6-O7-H17 -69°; C5-C6-C8-C9 135°; hydrogen bond O7-H···O3 1.92 Å | 1.14
3: C1-C2-C4-C5 176°; C4-C5-C6-O7 -38°; C5-C6-O7-H17 56°; C5-C6-C8-C9 140°; hydrogen bond O7-H···O3 1.78 Å | 1.94

CC(=O)/C=C\[C@@H](O)[C@H]1CO1

1: C1-C2-C4-C5 -168°; C4-C5-C6-O7 156°; C5-C6-O7-H17 83°; C5-C6-C8-C9 -155°; hydrogen bond O7-H···O10 2.14 Å | 0.00
2: C1-C2-C4-C5 -167°; C4-C5-C6-O7 152°; C5-C6-O7-H17 173°; C5-C6-C8-C9 112° | 0.67
3: C1-C2-C4-C5 167°; C4-C5-C6-O7 63°; C5-C6-O7-H17 -71°; C5-C6-C8-C9 -39°; hydrogen bond O7-H···O3 1.88 Å | 1.02
4: C1-C2-C4-C5 161°; C4-C5-C6-O7 73°; C5-C6-O7-H17 -69°; C5-C6-C8-C9 -130°; hydrogen bond O7-H···O3 1.97 Å | 1.24
5: C1-C2-C4-C5 171°; C4-C5-C6-O7 -31°; C5-C6-O7-H17 57°; C5-C6-C8-C9 -36°; hydrogen bond O7-H···O3 1.79 Å | 1.49